Bonds broken and formed (calculated, isolated molecules, 298.15 K, bond dissociation enthalpies in kcal/mol, machine-learned potential, ±0.5 kcal/mol):

CC(=O)NCOC(C)=O + BrBr -> CC(=O)NCBr + CC(=O)OBr: ΔH 25.2 kcal/mol
  broken: C-O in CC(=O)NCOC(C)=O 86.2, Br-Br in BrBr 46.0
  formed: C-Br in CC(=O)NCBr 64.5, O-Br in CC(=O)OBr 42.5